## Computed reaction energies (gas phase, 298.15 K, ±3 kJ/mol)

reaction: reaction enthalpy (kJ/mol)
COc1cccc(NC(=O)CCl)c1 + ClCl ⇌ COc1cccc(NC(=O)C(Cl)Cl)c1 + Cl: -97
C#CC1CCCCC1C=C + Br ⇌ C#CC1CCCCC1CCBr: -76
FN1CCC(S)CC1 + ClCl ⇌ FN1CCC(S)CC1Cl + Cl: -119